Bond lengths and angles (calculated, gas phase, atoms numbered as in the SMILES, hydrogens last)

O=C(CCl)/N=C/[C@@H]1CO1

bond: length (Å)
O1=C2: 1.207
C2-C3: 1.511
C3-Cl4: 1.779
C2-N5: 1.404
N5=C6: 1.270
C6-C7: 1.471
C7-C8: 1.468
C8-O9: 1.421
O9-C7: 1.430
C3-H10: 1.086
C3-H11: 1.083
C6-H12: 1.093
C7-H13: 1.082
C8-H14: 1.082
C8-H15: 1.083

angle: value (degrees)
O1-C2-C3: 122.2
O1-C2-N5: 123.4
C3-C2-N5: 114.2
C2-C3-Cl4: 110.4
C2-N5-C6: 117.9
N5-C6-C7: 120.9
C6-C7-C8: 118.7
C6-C7-O9: 114.7
C8-C7-O9: 58.7
C7-C8-O9: 59.3
C8-O9-C7: 62.0

O=C(CCl)/N=C/Cl

bond: length (Å)
O1=C2: 1.204
C2-C3: 1.510
C3-Cl4: 1.779
C2-N5: 1.410
N5=C6: 1.256
C6-Cl7: 1.715
C3-H8: 1.083
C3-H9: 1.086
C6-H10: 1.086

angle: value (degrees)
O1-C2-C3: 122.7
O1-C2-N5: 123.4
C3-C2-N5: 113.7
C2-C3-Cl4: 110.1
C2-N5-C6: 117.3
N5-C6-Cl7: 121.1

O=C(CCl)/N=C\Cl

bond: length (Å)
O1=C2: 1.202
C2-C3: 1.512
C3-Cl4: 1.776
C2-N5: 1.405
N5=C6: 1.252
C6-Cl7: 1.734
C3-H8: 1.087
C3-H9: 1.083
C6-H10: 1.081

angle: value (degrees)
O1-C2-C3: 122.2
O1-C2-N5: 122.8
C3-C2-N5: 114.6
C2-C3-Cl4: 112.2
C2-N5-C6: 123.4
N5-C6-Cl7: 125.6

O=C(CCl)/N=C/F

bond: length (Å)
O1=C2: 1.204
C2-C3: 1.511
C3-Cl4: 1.781
C2-N5: 1.405
N5=C6: 1.248
C6-F7: 1.321
C3-H8: 1.083
C3-H9: 1.086
C6-H10: 1.085

angle: value (degrees)
O1-C2-C3: 122.6
O1-C2-N5: 123.4
C3-C2-N5: 113.8
C2-C3-Cl4: 109.3
C2-N5-C6: 118.2
N5-C6-F7: 120.0

O=C(CCl)/N=C\F

bond: length (Å)
O1=C2: 1.202
C2-C3: 1.514
C3-Cl4: 1.776
C2-N5: 1.406
N5=C6: 1.246
C6-F7: 1.333
C3-H8: 1.087
C3-H9: 1.083
C6-H10: 1.081

angle: value (degrees)
O1-C2-C3: 121.9
O1-C2-N5: 122.9
C3-C2-N5: 114.8
C2-C3-Cl4: 112.4
C2-N5-C6: 122.2
N5-C6-F7: 124.0

O=C(CCl)/N=C\S

bond: length (Å)
O1=C2: 1.210
C2-C3: 1.511
C3-Cl4: 1.781
C2-N5: 1.395
N5=C6: 1.271
C6-S7: 1.747
C3-H8: 1.086
C3-H9: 1.083
C6-H10: 1.085
S7-H11: 1.339

angle: value (degrees)
O1-C2-C3: 121.9
O1-C2-N5: 124.2
C3-C2-N5: 113.7
C2-C3-Cl4: 109.4
C2-N5-C6: 122.5
N5-C6-S7: 130.4